Relaxed molecules, calculated positions (Å). Atoms in the order of the SMILES, hydrogens last

# CO/C=N/C(=O)Cc1ccc(C(F)(F)F)cc1

27
CO/C=N/C(=O)Cc1ccc(C(F)(F)F)cc1
C 1.939 2.784 2.061
O 0.575 3.174 1.861
C -0.316 2.207 1.964
N -0.011 0.993 2.201
C -1.113 0.122 2.327
O -2.171 0.434 2.822
C -0.827 -1.270 1.805
C -0.543 -1.238 0.326
C 0.760 -1.121 -0.155
C 1.009 -1.056 -1.519
C -0.053 -1.105 -2.416
C 0.205 -0.991 -3.888
F 1.419 -1.441 -4.222
F -0.688 -1.680 -4.607
F 0.136 0.283 -4.305
C -1.359 -1.218 -1.951
C -1.598 -1.284 -0.585
H 2.519 3.691 1.942
H 2.223 2.039 1.322
H 2.067 2.368 3.057
H -1.331 2.567 1.811
H -1.693 -1.891 2.022
H 0.038 -1.659 2.342
H 1.582 -1.082 0.546
H 2.021 -0.978 -1.886
H -2.179 -1.266 -2.652
H -2.612 -1.378 -0.223

Bonds of each atom but hydrogen, with their lengths:
C1: O2 1.433, H18 1.083, H19 1.087, H20 1.087
O2: C1 1.433, C3 1.319
C3: O2 1.319, N4 1.274, H21 1.088
N4: C3 1.274, C5 1.410
C5: N4 1.410, O6 1.209, C7 1.514
O6: C5 1.209
C7: C5 1.514, C8 1.506, H22 1.088, H23 1.090
C8: C7 1.506, C9 1.394, C17 1.395
C9: C8 1.394, C10 1.388, H24 1.081
C10: C9 1.388, C11 1.391, H25 1.079
C11: C10 1.391, C12 1.499, C16 1.391
C12: C11 1.499, F13 1.337, F14 1.338, F15 1.342
F13: C12 1.337
F14: C12 1.338
F15: C12 1.342
C16: C11 1.391, C17 1.388, H26 1.080
C17: C8 1.395, C16 1.388, H27 1.081

Angles: C1–O2–C3 116°, O2–C3–N4 123°, C3–N4–C5 115°, N4–C5–O6 124°, N4–C5–C7 113°, O6–C5–C7 123°, C5–C7–C8 111°, C7–C8–C9 121°, C7–C8–C17 120°, C9–C8–C17 119°, C8–C9–C10 121°, C9–C10–C11 120°, C10–C11–C12 120°, C10–C11–C16 120°, C12–C11–C16 120°, C11–C12–F13 112°, C11–C12–F14 112°, C11–C12–F15 112°, F13–C12–F14 107°, F13–C12–F15 107°, F14–C12–F15 107°, C11–C16–C17 120°, C8–C17–C16 121°

# N=C(CCl)CCO

15
N=C(CCl)CCO
N 1.142 0.089 -1.050
C 0.142 -0.453 -0.474
C -0.449 -1.762 -0.929
Cl -0.317 -3.006 0.346
C -0.534 0.235 0.678
C 0.203 1.471 1.163
O 0.262 2.485 0.183
H 1.494 -0.491 -1.808
H -1.509 -1.652 -1.147
H 0.070 -2.143 -1.803
H -1.545 0.508 0.362
H -0.644 -0.482 1.495
H 1.206 1.189 1.494
H -0.326 1.892 2.015
H 0.802 2.119 -0.526

Bonds of each atom but hydrogen, with their lengths:
N1: C2 1.275, H8 1.017
C2: N1 1.275, C3 1.507, C5 1.502
C3: C2 1.507, Cl4 1.786, H9 1.088, H10 1.086
Cl4: C3 1.786
C5: C2 1.502, C6 1.519, H11 1.094, H12 1.093
C6: C5 1.519, O7 1.411, H13 1.093, H14 1.088
O7: C6 1.411, H15 0.963

Angles: N1–C2–C3 123°, N1–C2–C5 120°, C3–C2–C5 117°, C2–C3–Cl4 111°, C2–C5–C6 114°, C5–C6–O7 113°